Calculated reaction thermochemistry (gas phase, 298.15 K, ±0.6 kcal/mol):

reaction: type; ΔH (kcal/mol); Gibbs energy of reaction (kcal/mol)
O=[N+]([O-])c1nc(F)no1 + 3 [H][H] → Nc1nc(F)no1 + 2 O: reduction of the nitro group with hydrogen; -134.9; -131.4